Enthalpies of isomers (calculated, isolated molecules, 298.15 K)

**C5H11BrO3 (±1.7 kJ/mol)**

isomer: ΔH relative to the lowest isomer listed (kJ/mol)
- COCC[C@@H](O)[C@H](O)Br: 38.4
- COC[C@@](O)(CBr)OC: 71.3
- OCCC[C@@H](O)[C@@H](O)Br: 0.0
- COCCOCOCBr: 127.0
- OCCCOCOCBr: 77.3
- COCC(Br)(OC)OC: 110.7

**C11H21NO4S (±1.1 kJ/mol)**

- CC(C)(C)[C@@H]1CC[C@H](S(C)(=O)=O)[C@@H]([N+](=O)[O-])C1: 5.6
- CC(C)(C)[C@@H]1CC[C@H](S(C)(=O)=O)[C@H]([N+](=O)[O-])C1: 10.3
- CC(C)(C)[C@@H]1CC[C@@H](S(C)(=O)=O)[C@H]([N+](=O)[O-])C1: 0.0
- CC(C)(C)[C@@H]1CC[C@@H](S(C)(=O)=O)[C@@H]([N+](=O)[O-])C1: 9.5

**C6H12O3 (±1.7 kJ/mol)**

- COC(O)(O)CC1CC1: 89.9
- C=CC(O)(O)CCCO: 57.4
- CC(C)C(O)(O)CC=O: 0.0
- CO[C@@](C)(O)CC(C)=O: 13.6
- CC[C@@](O)(OC)C(C)=O: 26.3
- CO[C@@H](O)CCC(C)=O: 28.5

**C9H16N6O5S (±1.3 kJ/mol)**

- O=[N+]([O-])CCO[C@H]1CC[C@@H](NS(=O)(=O)c2nnn[nH]2)CC1: 0.0
- O=[N+]([O-])CCO[C@H]1CC[C@H](NS(=O)(=O)c2nnn[nH]2)CC1: 5.8

**C19H23F2NO2 (±1.4 kJ/mol)**

- C=Cc1ccc(OC[C@@]23CCCCC[C@]2(C(F)F)C3)cc1C(N)=O: 0.0
- C=Cc1ccc(OC[C@@]23CCCCC[C@@]2(C(F)F)C3)cc1C(N)=O: 76.4

**C4H9BN2O4 (±2 kJ/mol)**

- NC(=O)CC(=O)NCB(O)O: 0.0
- N[C@@H](C=O)C(=O)NCB(O)O: 111.0
- CC(=O)N/C(CB(O)O)=N\O: 180.1
- CC(=O)N[C@@H](CB(O)O)N=O: 275.6
- NCCC(=O)O/N=C/B(O)O: 258.9
- CC(=O)NC[C@@H](N=O)B(O)O: 279.3
- NC(=O)CN(C=O)CB(O)O: 37.3

**C14H19N (±3 kJ/mol)**

- CCc1ccc2c(C(C)(C)C)c[nH]c2c1: 11.1
- CCc1cccc2cc(C(C)(C)C)[nH]c12: 0.0
- CCc1c[nH]c2cc(C(C)(C)C)ccc12: 15.5
- CCc1cc2cccc(C(C)(C)C)c2[nH]1: 11.2
- CC(C)c1ccc2c(C(C)C)c[nH]c2c1: 14.7
- CC(C)c1cc2cccc(C(C)C)c2[nH]1: 8.4

**C13H14N3OPS (±1.2 kJ/mol)**

- C[P@@](C[C@H](O)c1ccc2scnc2n1)c1ccc[nH]1: 0.0
- C[P@@](C[C@@H](O)c1ccc2scnc2n1)c1ccc[nH]1: 0.7